## Calculated reaction enthalpies from bond strengths (gas phase, 298.15 K, bond dissociation enthalpies in kcal/mol, ±0.6 kcal/mol)

O=C(C=C(O)Br)CCc1ccccc1 + [H][H] -> Cc1ccccc1 + CC(=O)C=C(O)Br; broken C-C in O=C(C=C(O)Br)CCc1ccccc1 72.0, H-H in [H][H] 104.1; formed C-H in Cc1ccccc1 89.5, C-H in CC(=O)C=C(O)Br 95.8; ΔH 176.1 - 185.3 = -9.2 kcal/mol